Conformers of Cc1ccc([C@H]2C=CCC[C@@H]2CF)cc1, calculated (gas phase, atoms numbered as in the SMILES, hydrogens last, ±0.1 kcal/mol):

conformer: shape, relative energy (kcal/mol)
1: C4-C5-C6-C7 -49°; C10-C11-C12-F13 -62°, 0.00
2: C4-C5-C6-C7 -29°; C10-C11-C12-F13 173°, 1.06
3: C4-C5-C6-C7 -31°; C10-C11-C12-F13 56°, 1.27
4: C4-C5-C6-C7 -59°; C10-C11-C12-F13 174°, 2.69
5: C4-C5-C6-C7 148°; C10-C11-C12-F13 -70°, 3.37